Conformers, computed (isolated molecules, atoms numbered as in the SMILES, hydrogens last, ±0.004 eV)

**O=C(O)c1cncc(F)c1**

| conformer | shape | ΔE (eV) |
| --- | --- | --- |
| 1 | O1-C2-O3-H11 0°; O1-C2-C4-C5 179° | 0.000 |
| 2 | O1-C2-O3-H11 0°; O1-C2-C4-C5 0° | 0.012 |
| 3 | O1-C2-O3-H11 -173°; O1-C2-C4-C5 -162° | 0.272 |

**O=Cc1cncc(C(=O)O)c1**

| conformer | shape | ΔE (eV) |
| --- | --- | --- |
| 1 | O1-C2-C3-C4 1°; C6-C7-C8-O9 180°; C7-C8-O10-H15 -180° | 0.000 |
| 2 | O1-C2-C3-C4 -1°; C6-C7-C8-O9 0°; C7-C8-O10-H15 -180° | 0.014 |
| 3 | O1-C2-C3-C4 180°; C6-C7-C8-O9 -16°; C7-C8-O10-H15 -5° | 0.272 |
| 4 | O1-C2-C3-C4 0°; C6-C7-C8-O9 -163°; C7-C8-O10-H15 6° | 0.284 |